**Bond dissociation enthalpy by substituent (computed, isolated molecules, 298.15 K, ±1.8 kJ/mol)**

substituent: molecule; product; bond dissociation enthalpy (kJ/mol)
methyl: CCC(=O)NCS; CCC(=O)[N]CS + [H]; 448
acetamido: CC(=O)NCC(=O)NCS; CC(=O)NCC(=O)[N]CS + [H]; 458
hydroxymethyl: O=C(CCO)NCS; O=C(CCO)[N]CS + [H]; 453
mercapto: O=C(CS)NCS; O=C(CS)[N]CS + [H]; 456
phenyl: O=C(Cc1ccccc1)NCS; O=C(Cc1ccccc1)[N]CS + [H]; 455
trifluoromethyl: O=C(CC(F)(F)F)NCS; O=C(CC(F)(F)F)[N]CS + [H]; 455
acetyl: CC(=O)CC(=O)NCS; CC(=O)CC(=O)[N]CS + [H]; 463
acetoxy: CC(=O)OCC(=O)NCS; CC(=O)OCC(=O)[N]CS + [H]; 450
chloro: O=C(CCl)NCS; O=C(CCl)[N]CS + [H]; 461
isopropyl: CC(C)CC(=O)NCS; CC(C)CC(=O)[N]CS + [H]; 451
H: CC(=O)NCS; CC(=O)[N]CS + [H]; 449
ethyl: CCCC(=O)NCS; CCCC(=O)[N]CS + [H]; 450
benzyl: O=C(CCc1ccccc1)NCS; O=C(CCc1ccccc1)[N]CS + [H]; 447
dimethylamino: CN(C)CC(=O)NCS; CN(C)CC(=O)[N]CS + [H]; 468
formyl: O=CCC(=O)NCS; O=CCC(=O)[N]CS + [H]; 460
tert-butyl: CC(C)(C)CC(=O)NCS; CC(C)(C)CC(=O)[N]CS + [H]; 451
methoxy: COCC(=O)NCS; COCC(=O)[N]CS + [H]; 466
amino: NCC(=O)NCS; NCC(=O)[N]CS + [H]; 456
vinyl: C=CCC(=O)NCS; C=CCC(=O)[N]CS + [H]; 456
methoxycarbonyl: COC(=O)CC(=O)NCS; COC(=O)CC(=O)[N]CS + [H]; 459